Calculated conformers (gas phase, atoms numbered as in the SMILES, hydrogens last, ±0.4 kJ/mol)

CP(C)[C@H]1C[C@H](OC(=O)c2c[nH]c(C(C)(C)C)c2)[C@H]2CC[C@@H]21:

| conformer | shape | ΔE (kJ/mol) |
| --- | --- | --- |
| 1 | C1-P2-C4-C5 171°; C5-C6-O7-C8 72°; C6-O7-C8-O9 -1°; O7-C8-C10-C11 178°; N12-C13-C14-C15 179° | 0.0 |
| 2 | C1-P2-C4-C5 172°; C5-C6-O7-C8 73°; C6-O7-C8-O9 0°; O7-C8-C10-C11 0°; N12-C13-C14-C15 -177° | 0.1 |
| 3 | C1-P2-C4-C5 72°; C5-C6-O7-C8 75°; C6-O7-C8-O9 0°; O7-C8-C10-C11 1°; N12-C13-C14-C15 -58° | 0.1 |
| 4 | C1-P2-C4-C5 72°; C5-C6-O7-C8 176°; C6-O7-C8-O9 0°; O7-C8-C10-C11 -178°; N12-C13-C14-C15 -59° | 0.4 |
| 5 | C1-P2-C4-C5 73°; C5-C6-O7-C8 175°; C6-O7-C8-O9 -2°; O7-C8-C10-C11 -1°; N12-C13-C14-C15 -62° | 0.6 |

CP(C)[C@H]1C[C@@H](OC(=O)c2c[nH]c(C(C)(C)C)c2)[C@H]2CC[C@@H]21:

| conformer | shape | ΔE (kJ/mol) |
| --- | --- | --- |
| 1 | C1-P2-C4-C5 175°; C5-C6-O7-C8 -172°; C6-O7-C8-O9 4°; O7-C8-C10-C11 3°; N12-C13-C14-C15 -56° | 0.0 |
| 2 | C1-P2-C4-C5 172°; C5-C6-O7-C8 -78°; C6-O7-C8-O9 -1°; O7-C8-C10-C11 178°; N12-C13-C14-C15 59° | 1.8 |
| 3 | C1-P2-C4-C5 172°; C5-C6-O7-C8 -78°; C6-O7-C8-O9 -1°; O7-C8-C10-C11 -3°; N12-C13-C14-C15 -180° | 2.1 |
| 4 | C1-P2-C4-C5 172°; C5-C6-O7-C8 -77°; C6-O7-C8-O9 -2°; O7-C8-C10-C11 -1°; N12-C13-C14-C15 -62° | 2.1 |
| 5 | C1-P2-C4-C5 -72°; C5-C6-O7-C8 -171°; C6-O7-C8-O9 3°; O7-C8-C10-C11 -178°; N12-C13-C14-C15 -59° | 2.5 |

CP(C)[C@H]1C[C@H](O[C@H](B(O)O)c2ncno2)CC[C@]1(N)O:

| conformer | shape | ΔE (kJ/mol) |
| --- | --- | --- |
| 1 | C1-P2-C4-C5 149°; C5-C6-O7-C8 57°; C6-O7-C8-B9 177°; O7-C8-B9-O10 5°; C8-B9-O10-H33 -3°; P2 on C4 equatorial; O7 on C6 axial; N20 on C19 axial; O21 on C19 equatorial; hydrogen bond O10-H···O7 2.12 Å | 0.0 |
| 2 | C1-P2-C4-C5 -20°; C5-C6-O7-C8 78°; C6-O7-C8-B9 -155°; O7-C8-B9-O10 -164°; C8-B9-O10-H33 8°; P2 on C4 equatorial; O7 on C6 axial; N20 on C19 axial; O21 on C19 equatorial; hydrogen bond O10-H···N13 2.10 Å; hydrogen bond O11-H···O7 2.20 Å | 6.8 |
| 3 | C1-P2-C4-C5 -27°; C5-C6-O7-C8 77°; C6-O7-C8-B9 -164°; O7-C8-B9-O10 -73°; C8-B9-O10-H33 -1°; P2 on C4 equatorial; O7 on C6 axial; N20 on C19 axial; O21 on C19 equatorial | 7.1 |
| 4 | C1-P2-C4-C5 50°; C5-C6-O7-C8 171°; C6-O7-C8-B9 -140°; O7-C8-B9-O10 14°; C8-B9-O10-H33 -6°; P2 on C4 axial; O7 on C6 equatorial; N20 on C19 equatorial; O21 on C19 axial; hydrogen bond O10-H···O7 2.16 Å; hydrogen bond O11-H···N13 2.16 Å | 8.2 |
| 5 | C1-P2-C4-C5 50°; C5-C6-O7-C8 84°; C6-O7-C8-B9 -148°; O7-C8-B9-O10 -151°; C8-B9-O10-H33 6°; P2 on C4 axial; O7 on C6 equatorial; N20 on C19 equatorial; O21 on C19 axial; hydrogen bond O10-H···N13 1.97 Å | 11.8 |

CP(C)[C@H]1C[C@H](O[C@@H](B(O)O)c2ncno2)CC[C@]1(N)O:

| conformer | shape | ΔE (kJ/mol) |
| --- | --- | --- |
| 1 | C1-P2-C4-C5 142°; C5-C6-O7-C8 76°; C6-O7-C8-B9 136°; O7-C8-B9-O10 169°; C8-B9-O10-H33 -7°; P2 on C4 equatorial; O7 on C6 axial; N20 on C19 axial; O21 on C19 equatorial; hydrogen bond O10-H···N13 2.19 Å; hydrogen bond O11-H···O7 2.15 Å | 0.0 |
| 2 | C1-P2-C4-C5 77°; C5-C6-O7-C8 170°; C6-O7-C8-B9 180°; O7-C8-B9-O10 180°; C8-B9-O10-H33 -179°; P2 on C4 equatorial; O7 on C6 axial; N20 on C19 axial; O21 on C19 equatorial; hydrogen bond O11-H···O7 2.11 Å | 1.2 |
| 3 | C1-P2-C4-C5 148°; C5-C6-O7-C8 157°; C6-O7-C8-B9 156°; O7-C8-B9-O10 -17°; C8-B9-O10-H33 6°; P2 on C4 equatorial; O7 on C6 axial; N20 on C19 axial; O21 on C19 equatorial; hydrogen bond O10-H···O7 2.19 Å; hydrogen bond O11-H···N13 2.11 Å | 4.1 |
| 4 | C1-P2-C4-C5 149°; C5-C6-O7-C8 156°; C6-O7-C8-B9 174°; O7-C8-B9-O10 -6°; C8-B9-O10-H33 2°; P2 on C4 axial; O7 on C6 equatorial; N20 on C19 equatorial; O21 on C19 axial; hydrogen bond O10-H···O7 2.12 Å | 8.5 |
| 5 | C1-P2-C4-C5 51°; C5-C6-O7-C8 137°; C6-O7-C8-B9 -58°; O7-C8-B9-O10 136°; C8-B9-O10-H33 -10°; P2 on C4 equatorial; O7 on C6 axial; N20 on C19 axial; O21 on C19 equatorial | 28.9 |